**Isomers, calculated (isolated molecules, 298.15 K)**

C13H24N6O3 (±1.3 kJ/mol):

isomer	relative enthalpy (kJ/mol)
CO[C@H](N[C@H]1CCC[C@@H](NCOc2nnc[nH]2)O1)[N@]1C[C@H]1C	0.0
CO[C@H](N[C@H]1CCC[C@H](NCOc2nnc[nH]2)O1)[N@]1C[C@H]1C	11.2
CO[C@H](N[C@H]1CCC[C@H](NCOc2nnc[nH]2)O1)[N@@]1C[C@H]1C	11.6
CO[C@H](N[C@H]1CCC[C@H](NCOc2nnc[nH]2)O1)[N@]1C[C@@H]1C	33.2

C9H16O4 (±1 kJ/mol):

isomer	relative enthalpy (kJ/mol)
COC(=O)[C@H]1CCOCC[C@@H]1OC	0.0
COC(=O)[C@H]1CCOCC[C@H]1OC	1.1

C5H10FNO (±0.8 kJ/mol):

isomer	relative enthalpy (kJ/mol)
CN(/C=C/CO)CF	0.0
CN(/C=C\CO)CF	20.2

C5H6BrN (±0.7 kJ/mol):

isomer	relative enthalpy (kJ/mol)
CC#C[C@H]1C[N@]1Br	0.0
CC#C[C@H]1C[N@@]1Br	3.4

C7H9FO4 (±2 kJ/mol):

isomer	relative enthalpy (kJ/mol)
CC(=O)OCOC(=O)/C=C/CF	0.0
COC(=O)C(=O)/C=C/[C@H](O)CF	82.4

C4H6BrNO2 (±0.8 kJ/mol):

isomer	relative enthalpy (kJ/mol)
O=C(O)C/N=C/CBr	0.0
O=C(O)C/N=C\CBr	9.9

C3HF3N4OS (±0.9 kJ/mol):

isomer	relative enthalpy (kJ/mol)
FC(F)(F)O/N=C/c1nnsn1	0.0
FC(F)(F)O/N=C\c1nnsn1	6.1

C7H10O4 (±0.9 kJ/mol):

isomer	relative enthalpy (kJ/mol)
O=C/C=C/C(=O)OCCCO	0.0
O=C/C=C\C(=O)OCCCO	6.6